Geometry, calculated (isolated molecules, Å, at the energy minimum):

51
C16H27N3O4S
H 1.034 0.573 -0.769
H 0.234 3.731 -2.745
H 2.397 2.922 1.626
O -0.142 -0.000 -4.149
H 0.355 0.846 3.734
O -3.050 -4.389 0.933
H -1.196 -3.549 2.655
C 0.043 -1.099 1.782
C 1.278 0.521 3.250
C 0.889 3.017 -2.241
H 3.790 3.130 0.558
C -0.363 -3.470 1.956
C -3.134 -2.760 -1.081
H -1.614 1.450 -0.424
H 2.069 1.297 -2.852
C 0.183 2.543 -0.960
N -1.880 0.002 -2.827
O -3.134 -1.953 1.394
C 1.210 1.868 -3.209
H 1.940 -0.200 1.348
C 0.994 0.094 1.818
H -4.220 -2.808 -1.081
H -1.890 2.768 -1.559
H 1.692 -0.299 3.833
H 0.578 -1.639 -0.241
H 0.667 -2.326 3.502
C 0.600 -2.373 2.417
H 1.606 -2.557 2.027
H 1.992 1.345 3.277
C -1.203 1.961 -1.293
H -2.725 -3.549 -1.706
H 0.036 3.408 -0.307
H 2.253 3.916 0.162
C 0.019 0.989 -3.273
C -0.875 -2.999 0.573
H 1.462 2.252 -4.197
O 2.409 1.860 -0.166
S -2.659 -3.049 0.593
C 2.710 3.017 0.584
H -2.803 -1.779 -1.412
H 0.351 2.054 1.638
H -0.883 -0.818 2.292
C -1.044 1.021 -2.436
C 1.019 1.504 -0.202
H -1.026 -0.911 -0.127
N 0.428 1.223 1.068
H -0.582 -3.678 -0.227
H 0.096 -4.453 1.895
N -1.400 -0.613 -3.812
H 1.812 3.536 -1.995
C -0.324 -1.576 0.374

Structure: CO[C@@H](N[C@@H](C)[C@@H]1CC[C@@H](S(C)(=O)=O)C1)[C@H]1CCc2onnc2C1

51
C16H27N3O4S
O -0.199 -5.418 -0.389
O -3.215 2.036 2.961
O -2.425 -0.052 1.874
H -1.926 0.462 -0.700
H -0.464 1.505 1.301
H -0.746 3.222 1.605
H -0.726 -1.323 0.331
N 0.979 0.539 -0.601
C -2.332 2.179 0.513
C 0.347 -4.206 -0.371
H 0.039 3.787 -0.549
H -0.047 -1.806 1.864
C 1.190 1.992 -0.550
H -4.677 0.317 0.273
H 2.426 -4.239 -0.774
H 4.959 0.052 0.971
H 2.993 1.977 -1.725
C -1.161 2.290 -1.565
N -1.336 -4.192 1.026
H 1.518 0.134 1.338
O 3.143 -0.012 0.093
H -5.240 1.854 1.019
H 3.601 0.281 2.093
H -0.693 1.705 -2.355
C -0.865 2.426 0.874
C 3.953 -0.275 1.218
H 1.149 0.201 -1.539
H -1.598 3.173 -2.034
H 3.983 -1.338 1.470
C -0.158 2.717 -0.466
H 1.417 -4.182 -2.210
H 0.789 -1.887 -1.815
N -1.304 -5.350 0.552
C 1.585 -2.273 -1.173
H 2.539 -1.940 -1.581
H -5.236 0.342 1.967
C 1.406 -1.716 0.245
H -3.201 1.490 -1.386
C 2.026 2.475 -1.726
S -3.105 1.212 1.791
C -4.735 0.906 1.183
H 1.740 2.211 0.369
H 2.183 3.553 -1.678
H 1.524 2.254 -2.670
C 1.515 -3.805 -1.193
C 1.747 -0.228 0.327
H -2.895 3.113 0.463
C -0.002 -1.996 0.791
C -2.254 1.492 -0.848
C -0.329 -3.416 0.495
H 2.118 -2.238 0.892

Structure: CO[C@@H](N[C@@H](C)[C@H]1CC[C@@H](S(C)(=O)=O)C1)[C@@H]1CCc2onnc2C1